**Computed conformers (isolated molecules, atoms numbered as in the SMILES, hydrogens last, machine-learned potential, ±0.4 kJ/mol)**

CN[C@@H](C(=O)O)C(F)F

conformer,shape,ΔE (kJ/mol)
1,C1-N2-C3-C4 144°; N2-C3-C4-O5 170°; C3-C4-O6-H15 3°; N2-C3-C7-F8 -51°; hydrogen bond O6-H···N2 1.90 Å,0.0
2,C1-N2-C3-C4 -81°; N2-C3-C4-O5 163°; C3-C4-O6-H15 3°; N2-C3-C7-F8 52°; hydrogen bond O6-H···N2 1.95 Å,8.1
3,C1-N2-C3-C4 71°; N2-C3-C4-O5 40°; C3-C4-O6-H15 -178°; N2-C3-C7-F8 -171°,10.4
4,C1-N2-C3-C4 -74°; N2-C3-C4-O5 147°; C3-C4-O6-H15 8°; N2-C3-C7-F8 157°; hydrogen bond O6-H···N2 2.02 Å,12.0
5,C1-N2-C3-C4 -72°; N2-C3-C4-O5 88°; C3-C4-O6-H15 177°; N2-C3-C7-F8 54°,15.4

CN[C@@H](CCO)C(=O)O

conformer,shape,ΔE (kJ/mol)
1,C1-N2-C3-C4 169°; N2-C3-C4-C5 -62°; C3-C4-C5-O6 69°; C4-C5-O6-H19 -46°; N2-C3-C7-O8 -23°; hydrogen bond O6-H···N2 1.99 Å,0.0
2,C1-N2-C3-C4 85°; N2-C3-C4-C5 70°; C3-C4-C5-O6 -62°; C4-C5-O6-H19 176°; N2-C3-C7-O8 -167°; hydrogen bond N2-H···O6 2.07 Å; hydrogen bond O9-H···N2 1.87 Å,5.0
3,C1-N2-C3-C4 155°; N2-C3-C4-C5 -74°; C3-C4-C5-O6 66°; C4-C5-O6-H19 179°; N2-C3-C7-O8 163°; hydrogen bond N2-H···O6 2.09 Å; hydrogen bond O9-H···N2 1.89 Å,5.3
4,C1-N2-C3-C4 76°; N2-C3-C4-C5 55°; C3-C4-C5-O6 -70°; C4-C5-O6-H19 55°; N2-C3-C7-O8 -154°; hydrogen bond O6-H···N2 2.03 Å,10.9
5,C1-N2-C3-C4 155°; N2-C3-C4-C5 43°; C3-C4-C5-O6 -77°; C4-C5-O6-H19 43°; N2-C3-C7-O8 -16°; hydrogen bond O6-H···N2 2.04 Å,11.8

COC(=O)[C@@H](NB(O)O)C(=O)O

conformer,shape,ΔE (kJ/mol)
1,C1-O2-C3-O4 3°; O2-C3-C5-N6 81°; C3-C5-N6-B7 -83°; C5-N6-B7-O8 12°; N6-B7-O8-H18 16°,0.0
2,C1-O2-C3-O4 -1°; O2-C3-C5-N6 144°; C3-C5-N6-B7 -61°; C5-N6-B7-O8 -6°; N6-B7-O8-H18 -180°,0.8
3,C1-O2-C3-O4 -1°; O2-C3-C5-N6 145°; C3-C5-N6-B7 -60°; C5-N6-B7-O8 -6°; N6-B7-O8-H18 180°,10.0